# Calculated bond lengths and angles (gas phase, atoms numbered as in the SMILES, hydrogens last)

## CS(=O)(=O)[C@H]1C[C@H](C#N)[C@@H](OCO)C1

bond	length (Å)
C1-S2	1.763
S2=O3	1.432
S2=O4	1.440
S2-C5	1.780
C5-C6	1.537
C6-C7	1.538
C7-C8	1.464
C8#N9	1.157
C7-C10	1.534
C10-O11	1.410
O11-C12	1.421
C12-O13	1.379
C10-C14	1.533
C14-C5	1.548

angle	value (degrees)
C1-S2-O3	108.6
C1-S2-O4	107.6
C1-S2-C5	104.2
O3-S2-O4	119.2
O3-S2-C5	107.6
O4-S2-C5	108.6
S2-C5-C6	113.9
S2-C5-C14	109.2
C6-C5-C14	106.4
C5-C6-C7	103.3
C6-C7-C8	110.9
C6-C7-C10	102.0
C8-C7-C10	110.6
C7-C8-N9	177.4

## CS(=O)(=O)[C@H]1C[C@@H](C#N)[C@@H](OCO)C1

bond	length (Å)
C1-S2	1.767
S2=O3	1.435
S2=O4	1.434
S2-C5	1.782
C5-C6	1.537
C6-C7	1.537
C7-C8	1.458
C8#N9	1.156
C7-C10	1.541
C10-O11	1.419
O11-C12	1.413
C12-O13	1.390
C10-C14	1.526
C14-C5	1.544

angle	value (degrees)
C1-S2-O3	107.6
C1-S2-O4	108.0
C1-S2-C5	106.4
O3-S2-O4	120.2
O3-S2-C5	107.0
O4-S2-C5	106.9
S2-C5-C6	113.4
S2-C5-C14	114.6
C6-C5-C14	106.9
C5-C6-C7	103.2
C6-C7-C8	113.3
C6-C7-C10	103.0
C8-C7-C10	112.6
C7-C8-N9	177.0

## C=C(C(=O)O)C(C)(C)c1nccnc1CNc1cncnn1

bond	length (Å)
C1=C2	1.338
C2-C3	1.492
C3=O4	1.207
C3-O5	1.344
C2-C6	1.521
C6-C7	1.538
C6-C8	1.534
C6-C9	1.531
C9:N10	1.333
N10:C11	1.331
C11:C12	1.384
C12:N13	1.332
N13:C14	1.334
C14-C15	1.507
C15-N16	1.448
N16-C17	1.359
C17:C18	1.410
C18:N19	1.316
N19:C20	1.341
C20:N21	1.325
N21:N22	1.328
C14:C9	1.410
N22:C17	1.337

angle	value (degrees)
C1-C2-C3	119.3
C1-C2-C6	124.4
C3-C2-C6	116.1
C2-C3-O4	124.2
C2-C3-O5	113.3
O4-C3-O5	122.5
C2-C6-C7	106.9
C2-C6-C8	112.0
C2-C6-C9	112.9
C7-C6-C8	107.6
C7-C6-C9	110.1
C8-C6-C9	107.3
C6-C9-N10	115.7
C6-C9-C14	124.4

## C=C[P@H]Cc1ccc(C(F)(F)F)cc1

bond	length (Å)
C1=C2	1.336
C2-P3	1.816
P3-C4	1.865
C4-C5	1.497
C5:C6	1.396
C6:C7	1.388
C7:C8	1.391
C8-C9	1.498
C9-F10	1.342
C9-F11	1.337
C9-F12	1.339
C8:C13	1.390
C13:C14	1.389
C14:C5	1.396

angle	value (degrees)
C1-C2-P3	120.3
C2-P3-C4	100.8
P3-C4-C5	115.4
C4-C5-C6	120.6
C4-C5-C14	120.8
C6-C5-C14	118.5
C5-C6-C7	121.0
C6-C7-C8	119.7
C7-C8-C9	120.3
C7-C8-C13	120.2
C9-C8-C13	119.5
C8-C9-F10	111.8
C8-C9-F11	112.2
C8-C9-F12	111.9

## OCCN1CC1

bond	length (Å)
O1-C2	1.413
C2-C3	1.514
C3-N4	1.458
N4-C5	1.461
C5-C6	1.483
C6-N4	1.456

angle	value (degrees)
O1-C2-C3	110.8
C2-C3-N4	108.2
C3-N4-C5	114.5
C3-N4-C6	115.2
C5-N4-C6	61.1
N4-C5-C6	59.3
C5-C6-N4	59.6

## COc1cocc1C

bond	length (Å)
C1-O2	1.415
O2-C3	1.351
C3:C4	1.360
C4:O5	1.368
O5:C6	1.358
C6:C7	1.355
C7-C8	1.490
C7:C3	1.434

angle	value (degrees)
C1-O2-C3	113.5
O2-C3-C4	130.3
O2-C3-C7	122.1
C4-C3-C7	107.6
C3-C4-O5	109.3
C4-O5-C6	106.7
O5-C6-C7	111.8
C6-C7-C8	129.0
C6-C7-C3	104.6
C8-C7-C3	126.3